Electron affinities of radicals (computed, isolated molecules, 298.15 K, ±0.02 eV):

radical: anion; electron affinity (eV)
O=[N+]([O-])c1ccc([S])o1: O=[N+]([O-])c1ccc([S-])o1; 3.158
[O]B(O)c1ccco1: [O-]B(O)c1ccco1; 3.350
[O]CCc1ccc(-c2ccc(C(F)(F)F)cc2)o1: [O-]CCc1ccc(-c2ccc(C(F)(F)F)cc2)o1; 2.383
[O]CCc1ccc(-c2ccc(Cl)cc2)o1: [O-]CCc1ccc(-c2ccc(Cl)cc2)o1; 2.292
[O]CCc1ccc(Cl)o1: [O-]CCc1ccc(Cl)o1; 2.243
[O]c1ccc(C2CO2)o1: [O-]c1ccc(C2CO2)o1; 1.946